Computed bonds broken and formed (gas phase, 298.15 K, bond dissociation enthalpies in kcal/mol, ±0.5 kcal/mol)

C=CCC(=O)OCN + hydrogen, [H][H] → ethylene, C=C + CC(=O)OCN
Broken: C-C in C=CCC(=O)OCN 97.7, H-H in hydrogen, [H][H] 104.1
Formed: C-H in ethylene, C=C 110.5, C-H in CC(=O)OCN 98.5
ΔH = 201.8 - 209.0 = -7.2 kcal/mol